Geometry, computed (gas phase, Å, at the energy minimum):

25
C5H12NO6P
H 0.1991 -2.0753 -0.6010
P 0.2516 0.3452 1.1120
H 0.1229 1.6928 3.6928
O 0.3914 -1.0416 1.5496
H -1.6550 1.6734 3.6772
O -0.2289 0.5190 -0.3805
C -0.3831 -1.6622 -1.4178
H -1.8187 -0.7907 -0.1548
H -1.2671 0.6921 -2.7686
H -2.4901 1.1007 -1.5584
N 0.5704 -1.2960 -2.5014
C 2.7736 0.6750 0.6777
H -1.0698 -2.3877 -1.8426
C -1.1481 -0.4343 -0.9397
H 3.5483 1.3901 0.9283
H 2.7094 0.5460 -0.3995
H -2.6281 -0.3994 -2.4942
O 0.1440 -1.2919 -3.6474
O 1.5415 1.2276 1.1792
H -0.7500 0.1371 3.6826
O -0.7981 1.2042 1.9000
C -0.7598 1.1673 3.3349
O 1.7077 -0.9944 -2.1731
C -1.9327 0.2846 -2.0112
H 2.9697 -0.2814 1.1558
SMILES: COP(=O)(OC)O[C@@H](C)C[N+](=O)[O-]

20
C5H13NS
H -0.2344 -2.5780 0.5860
C -0.1781 -0.5088 -0.0841
H 1.5307 1.6047 -0.6866
H 0.8243 -0.6025 -0.5082
H -1.0093 2.3562 -1.8752
H -0.9340 -2.2998 -1.0060
C -0.4469 1.8366 -1.0997
H 1.5030 -0.4420 3.2437
H -1.8160 -1.8049 0.4474
H 1.2449 2.7325 -1.8094
H -1.0295 -0.0336 -1.9661
C 1.1971 -0.8789 2.2964
H -0.6126 2.3780 -0.1630
C -0.9959 0.4225 -0.9743
H -2.0214 0.4674 -0.5976
H 0.7551 -1.8536 2.4857
S 0.0158 0.2592 1.5536
C -0.8269 -1.8810 -0.0039
N 0.9610 1.8135 -1.4978
H 2.0731 -0.9875 1.6590
SMILES: CS[C@@H](C)CCN